Heats of reaction, calculated (isolated molecules, 298.15 K, ±0.6 to 1.3 kcal/mol):

reaction	type	ΔH (kcal/mol)
C=Cc1ccc2cccc(C=O)c2c1 + hydrogen peroxide, OO = C=Cc1ccc2cccc(C(=O)O)c2c1 + water, O	oxidation of the C(=O)-H group with hydrogen peroxide	-85.6
C=Cc1ccc2cccc(C=O)c2c1 + water, O = CC(O)c1ccc2cccc(C=O)c2c1	addition of water to the C=C bond	-9.8
C=Cc1ccc2cccc(C=O)c2c1 + chlorine, ClCl = C=Cc1ccc2cccc(C=O)c2c1Cl + hydrogen chloride, Cl	chlorination of the aromatic ring	-20.9
C=Cc1ccc2cccc(C=O)c2c1 + hydroxylamine, NO = C=Cc1ccc2cccc(C=NO)c2c1 + water, O	oxime formation	-11.7
CS(=O)(=O)C1(C(F)(F)F)CC(C(F)(F)F)c2ccnc(Cl)c2C1F + nitric acid, O[N+](=O)[O-] = CS(=O)(=O)C1(C(F)(F)F)CC(C(F)(F)F)c2c([N+](=O)[O-])cnc(Cl)c2C1F + water, O	nitration of the aromatic ring with nitric acid	-20.2
CS(=O)(=O)C1(C(F)(F)F)CC(C(F)(F)F)c2ccnc(Cl)c2C1F + chlorine, ClCl = CS(=O)(=O)C1(C(F)(F)F)CC(C(F)(F)F)c2ccnc(Cl)c2C1(F)Cl + hydrogen chloride, Cl	chlorination of a saturated carbon	-20.3
CS(=O)(=O)C1(C(F)(F)F)CC(C(F)(F)F)c2ccnc(Cl)c2C1F + chlorine, ClCl = CS(=O)(=O)C1(C(F)(F)F)CC(C(F)(F)F)c2cc(Cl)nc(Cl)c2C1F + hydrogen chloride, Cl	chlorination of the aromatic ring	-29.4
CS(=O)(=O)C1(C(F)(F)F)CC(C(F)(F)F)c2ccnc(Cl)c2C1F + chlorine, ClCl = CS(=O)(=O)C1(C(F)(F)F)C(F)c2c(ccnc2Cl)C(C(F)(F)F)C1Cl + hydrogen chloride, Cl	chlorination of a saturated carbon	-19.0
CC(=O)n1cccc1 + methylamine, CN = CN=C(C)n1cccc1 + water, O	imine formation with methylamine	4.7
CC(=O)n1cccc1 + methanol, CO = COC(C)(O)n1cccc1	addition of methanol to the carbonyl group	-2.2
CC(=O)n1cccc1 + chlorine, ClCl = O=C(CCl)n1cccc1 + hydrogen chloride, Cl	chlorination of a saturated carbon	-22.7
CC(=O)n1cccc1 + hydrogen cyanide, C#N = CC(O)(C#N)n1cccc1	addition of hydrogen cyanide to the carbonyl group	1.0